# Tautomers, computed (gas phase, 298.15 K, machine-learned potential, ±0.9 kJ/mol)

tautomer A	tautomer B	ΔH (A to B) (kJ/mol)	ΔG (A to B) (kJ/mol)	B at equilibrium (%)
C=C=CO	C=CC=O (acrolein)	-103.3	-101.9	>99